Geometry and vibrations, computed (isolated molecules, Å, at the energy minimum)

C1CC[C@@H]2Oc3n[nH]nc3[C@H]2OC1, C8H11N3O2:

24
C1CC[C@@H]2Oc3n[nH]nc3[C@H]2OC1 C8H11N3O2
H 4.274 1.327 -2.405
N 2.401 0.527 -2.282
C -1.428 -1.560 -0.785
C -0.700 0.758 1.556
H -0.542 0.596 2.622
O -0.054 -1.288 -1.022
H -1.285 -1.945 1.333
N 3.475 1.164 -1.821
C -1.908 -1.363 0.651
H -1.558 -2.599 -1.078
C 1.648 0.443 -1.192
C 2.313 1.052 -0.141
H -2.907 -1.803 0.692
O 1.650 1.106 1.027
H -2.038 -0.937 -1.452
H -0.755 1.837 1.403
C -2.011 0.099 1.101
H -2.727 0.170 1.920
H -2.441 0.674 0.278
H -0.478 0.719 -1.126
C 0.498 0.230 0.806
C 0.292 0.041 -0.735
H 0.789 -0.758 1.169
N 3.490 1.510 -0.518

Frequencies (harmonic, cm-1): 81, 106, 151, 211, 248, 308, 330, 355, 379, 419, 444, 475, 518, 524, 644, 682, 730, 759, 777, 816, 859, 922, 931, 973, 987, 1002, 1015, 1037, 1103, 1128, 1146, 1156, 1164, 1183, 1210, 1226, 1256, 1260, 1295, 1320, 1338, 1363, 1376, 1392, 1394, 1410, 1422, 1460, 1471, 1485, 1495, 1503, 1515, 1567, 1621, 2986, 2988, 3035, 3036, 3053, 3057, 3083, 3085, 3105, 3112, 3695
Zero-point energy: 124.6 kcal/mol
Entropy at 298.15 K (vibrations below 60 cm^-1 counted as 60): 408.6 J/(mol K)
Rotational constants (GHz): 1.884, 0.592, 0.475

O[C@@H]1CC[C@@H]2CNC[C@H]2C1, C8H15NO:

25
O[C@@H]1CC[C@@H]2CNC[C@H]2C1 C8H15NO
C -0.130 -2.123 -0.760
C 0.899 1.647 -0.898
H -0.800 -2.080 -1.624
H 0.434 0.924 1.807
H 1.430 -0.022 -2.130
H 0.964 2.383 -1.706
N -0.874 -2.608 0.425
H -2.022 -1.505 1.829
C 0.594 0.277 -1.496
O 2.173 1.531 -0.263
H -1.092 2.296 -0.461
H 0.136 3.048 0.540
C 0.336 -0.724 -0.388
C -0.172 2.098 0.096
H -1.261 1.406 1.830
C -0.453 1.057 1.183
C -1.031 -1.488 1.376
H -0.389 -3.378 0.858
H -1.686 -0.111 -0.115
H 0.690 -2.795 -1.011
H 2.396 2.385 0.113
H -0.287 -1.516 2.181
H -0.293 0.359 -2.130
H 1.237 -0.803 0.230
C -0.799 -0.258 0.515

Frequencies (harmonic, cm-1): 84, 129, 152, 236, 272, 299, 326, 373, 410, 483, 496, 546, 603, 716, 750, 811, 838, 867, 920, 936, 946, 967, 991, 1023, 1067, 1077, 1101, 1108, 1126, 1146, 1147, 1173, 1208, 1211, 1232, 1262, 1284, 1303, 1323, 1332, 1350, 1365, 1370, 1388, 1397, 1415, 1419, 1431, 1446, 1479, 1489, 1497, 1522, 1530, 2982, 2996, 3004, 3009, 3020, 3027, 3035, 3036, 3061, 3071, 3081, 3082, 3088, 3578, 3839
Zero-point energy: 143.4 kcal/mol
Entropy at 298.15 K (vibrations below 60 cm^-1 counted as 60): 388.0 J/(mol K)
Rotational constants (GHz): 2.482, 1.026, 0.845

Nc1cc(O)no1, C3H4N2O2:

11
Nc1cc(O)no1 C3H4N2O2
H 2.027 0.906 -1.534
H -2.256 -0.472 2.225
H 1.165 -0.121 -2.541
O -0.542 -0.822 -0.997
O -1.433 0.028 2.216
N 1.478 0.067 -1.603
H 1.015 1.064 1.171
C 0.491 -0.043 -0.659
C -0.869 -0.147 1.013
C 0.358 0.430 0.609
N -1.434 -0.890 0.100

Frequencies (harmonic, cm-1): 203, 244, 324, 386, 435, 477, 576, 623, 675, 706, 750, 776, 937, 1008, 1047, 1097, 1196, 1251, 1401, 1561, 1582, 1646, 1697, 3296, 3581, 3691, 3803
Zero-point energy: 50.0 kcal/mol
Entropy at 298.15 K (vibrations below 60 cm^-1 counted as 60): 321.4 J/(mol K)
Rotational constants (GHz): 8.050, 2.100, 1.668

CC(=O)O[C@@H]1CC[C@@H](CC#N)C1=O, C9H11NO3:

24
CC(=O)O[C@@H]1CC[C@@H](CC#N)C1=O C9H11NO3
H -1.383 0.202 1.411
H -1.409 -4.050 0.246
H -0.318 2.552 0.371
C -1.211 0.856 -0.642
O 0.067 -1.793 -1.301
C 1.814 2.426 1.815
C 0.575 -0.127 0.674
C -0.085 1.885 -0.462
H -0.920 -4.152 -1.465
C 1.145 1.040 -0.118
H 2.783 2.455 -0.028
O -1.475 -1.455 0.294
C -0.944 -0.146 0.475
O 1.194 -0.872 1.386
H 1.543 0.593 -1.033
C 2.289 1.731 0.617
H 3.023 0.985 0.919
H -2.507 -3.486 -1.006
C -1.458 -3.568 -0.728
H 0.061 2.497 -1.349
H -2.201 1.299 -0.569
N 1.390 2.972 2.741
C -0.854 -2.203 -0.639
H -1.117 0.361 -1.607

Frequencies (harmonic, cm-1): 38, 48, 60, 86, 101, 135, 163, 225, 235, 285, 330, 352, 363, 427, 495, 533, 550, 613, 622, 690, 718, 771, 846, 882, 901, 928, 953, 978, 996, 1032, 1069, 1074, 1113, 1148, 1171, 1196, 1201, 1248, 1279, 1301, 1320, 1336, 1339, 1354, 1380, 1395, 1416, 1471, 1480, 1487, 1500, 1512, 1791, 1817, 2297, 3047, 3056, 3068, 3071, 3074, 3084, 3118, 3119, 3141, 3144, 3184
Zero-point energy: 120.3 kcal/mol
Entropy at 298.15 K (vibrations below 60 cm^-1 counted as 60): 473.9 J/(mol K)
Rotational constants (GHz): 1.837, 0.485, 0.462

CC(=O)O[C@@H]1CC[C@H](CC#N)C1=O, C9H11NO3:

24
CC(=O)O[C@@H]1CC[C@H](CC#N)C1=O C9H11NO3
H -0.461 0.939 2.436
H 3.471 -2.319 0.533
O 1.487 0.658 -1.598
C 0.674 0.844 -0.733
C -1.263 1.590 0.495
C -0.469 0.628 1.394
C -0.761 1.319 -0.929
H -2.339 1.458 0.590
O 0.483 -1.778 -0.141
O 1.795 -0.418 1.074
H -1.054 -0.001 -2.613
H -1.513 -0.715 -1.078
C -2.921 0.602 -1.887
C 2.490 -2.649 0.867
H -1.037 2.621 0.769
C 0.920 0.661 0.769
H -0.876 -0.378 1.334
H 2.532 -2.777 1.947
H 1.458 1.549 1.107
H 2.223 -3.583 0.389
H -0.763 2.210 -1.554
C 1.473 -1.607 0.526
C -1.533 0.208 -1.657
N -4.016 0.941 -2.040

Frequencies (harmonic, cm-1): 44, 56, 70, 94, 107, 133, 148, 209, 225, 291, 336, 349, 371, 440, 489, 510, 591, 610, 624, 640, 740, 808, 816, 884, 893, 948, 956, 984, 1008, 1032, 1073, 1076, 1089, 1144, 1170, 1190, 1214, 1248, 1268, 1280, 1317, 1336, 1344, 1354, 1374, 1390, 1416, 1480, 1481, 1487, 1502, 1513, 1792, 1817, 2296, 3058, 3063, 3069, 3076, 3086, 3090, 3115, 3127, 3141, 3145, 3185
Zero-point energy: 120.4 kcal/mol
Entropy at 298.15 K (vibrations below 60 cm^-1 counted as 60): 473.4 J/(mol K)
Rotational constants (GHz): 1.545, 0.499, 0.475

CC(=O)COC(=O)NCOC(C)=O, C7H11NO5:

24
CC(=O)COC(=O)NCOC(C)=O C7H11NO5
C -4.259 0.039 -1.403
H 2.253 -1.190 -1.493
O 1.096 0.845 -0.825
O -3.321 -0.299 0.790
H -4.626 1.000 -1.755
H -0.910 -0.516 1.184
O 1.157 -1.133 0.271
C -1.360 1.375 0.410
H 4.486 0.411 1.633
H 2.491 -2.513 -0.330
H -5.078 -0.581 -1.057
C 3.493 0.097 1.329
C 3.603 -0.751 0.095
H -3.752 -0.445 -2.235
O -2.318 1.118 -0.632
C 2.356 -1.440 -0.440
H 2.878 0.971 1.114
C -3.283 0.244 -0.287
C 0.615 0.063 -0.041
O 4.644 -0.941 -0.488
H -0.755 2.191 0.034
H -1.899 1.652 1.311
N -0.519 0.264 0.684
H 3.006 -0.460 2.129

Frequencies (harmonic, cm-1): 24, 30, 44, 53, 66, 90, 106, 144, 170, 205, 269, 302, 339, 354, 434, 458, 502, 516, 575, 613, 622, 700, 710, 780, 800, 850, 875, 942, 992, 1006, 1049, 1068, 1076, 1101, 1147, 1207, 1242, 1276, 1300, 1309, 1346, 1381, 1395, 1409, 1447, 1458, 1472, 1480, 1487, 1487, 1488, 1551, 1783, 1792, 1802, 3049, 3068, 3091, 3117, 3123, 3144, 3154, 3170, 3184, 3196, 3645
Zero-point energy: 118.7 kcal/mol
Entropy at 298.15 K (vibrations below 60 cm^-1 counted as 60): 508.9 J/(mol K)
Rotational constants (GHz): 2.343, 0.308, 0.304